## Computed heats of reaction (gas phase, 298.15 K, ±0.02 to 0.05 eV)

{"reaction": "c1ccc(Cc2ccon2)cc1 + ClCl = Clc1cc(Cc2ccccc2)no1 + Cl", "reaction_enthalpy_ev": -1.138, "delta_g_ev": -1.109}
{"reaction": "OCC1CCCC(Br)C1 = OCC1C=CCCC1 + Br", "reaction_enthalpy_ev": 0.789, "delta_g_ev": 0.320}
{"reaction": "C=Cc1cnc(C=C)cn1 + Cl = C=Cc1cnc(C(C)Cl)cn1", "reaction_enthalpy_ev": -0.570, "delta_g_ev": -0.131}
{"reaction": "CC(C)N1CCC(C(N)=O)CC1=O + ClCl = CC(CCl)N1CCC(C(N)=O)CC1=O + Cl", "reaction_enthalpy_ev": -1.238, "delta_g_ev": -1.209}
{"reaction": "CC(C)(C)N(C(=O)NC1CNCO1)c1cncnn1 + O[N+](=O)[O-] = CC(C)(C)N(C(=O)NC1CNCO1)c1nncnc1[N+](=O)[O-] + O", "reaction_enthalpy_ev": -1.058, "delta_g_ev": -0.980}
{"reaction": "CC(=O)C1CCCC(S)O1 + NO = CC(=NO)C1CCCC(S)O1 + O", "reaction_enthalpy_ev": -0.496, "delta_g_ev": -0.431}